Calculated bond dissociation enthalpy by substituent (gas phase, 298.15 K, machine-learned potential, ±1.7 kJ/mol)

substituent      molecule       product                 bond dissociation enthalpy (kJ/mol)
H                COCCN          [CH2]OCCN + [H]         403
cyclopropyl      NCCOCC1CC1     NCCO[CH]C1CC1 + [H]     392
trifluoromethyl  NCCOCC(F)(F)F  NCCO[CH]C(F)(F)F + [H]  401
ethynyl          C#CCOCCN       C#C[CH]OCCN + [H]       357
carbamoyl        NCCOCC(N)=O    NCCO[CH]C(N)=O + [H]    377